# Enthalpies of isomers, calculated (isolated molecules, 298.15 K)

## C6H9FO3 (±0.8 kJ/mol)

isomer: relative enthalpy (kJ/mol)
- COC(=O)[C@@H](F)C[C@H]1CO1: 0.5
- COC(=O)[C@@H](F)C[C@@H]1CO1: 0.0

## C13H13ClF2N2S (±1.2 kJ/mol)

- C[C@@](CC(F)F)(c1ccnc2cnccc12)[C@@H](S)Cl: 0.0
- C[C@@](CC(F)F)(c1ccnc2cnccc12)[C@H](S)Cl: 6.1

## C5H5N3O2 (±0.8 kJ/mol)

- N#CC/C=C/C=N/[N+](=O)[O-]: 0.0
- N#CC/C=C\C=N/[N+](=O)[O-]: 19.0
- N#CC/C=C\C=N\[N+](=O)[O-]: 12.0
- N#CC/C=C/C=N\[N+](=O)[O-]: 6.7

## C10H11NO (±0.9 kJ/mol)

- CC(=O)/C=C/c1cccc(N)c1: 0.0
- CC(=O)/C=C\c1cccc(N)c1: 20.0

## C8H11NO (±0.8 kJ/mol)

- COC/C=C/C=C/CC#N: 0.0
- COC/C=C\C=C/CC#N: 13.6
- COC/C=C\C=C\CC#N: 7.3
- COC/C=C/C=C\CC#N: 7.5

## C10H14OS (±0.9 kJ/mol)

- COC[C@@H]1CC[C@H]1c1cccs1: 0.0
- COC[C@@H]1CC[C@@H]1c1cccs1: 6.1

## C6H8O3 (±1.7 kJ/mol)

- COC(=O)[C@@H]1C=COC1: 48.9
- O=C(O)C[C@@H]1C=COC1: 0.0
- CC(=O)O[C@@H]1C=COC1: 25.3

## C15H22N2O (±3 kJ/mol)

- C=C[C@@]1(NC)OCC[C@H](Cc2ccncc2)[C@H]1C: 110.9
- C[C@@H](c1cnccn1)[C@@H]1CCC[C@@H]2COCC[C@H]21: 34.2
- O[C@@H](C1CCCC1)[C@H]1CCCc2ncncc2C1: 0.0
- CN1[C@@H](CCc2ccccc2)C[C@H]2CNCO[C@H]21: 60.7
- c1occ2c1CC[C@@H](/N=N/C1CCCCCC1)C2: 176.1